## Geometry, calculated (gas phase, Å, at the energy minimum)

22
C6H12N2OS
H 2.648 -0.901 0.454
C 0.027 -1.378 -1.499
H -2.259 1.634 0.134
N -1.128 2.117 1.895
C -0.540 0.364 0.285
O -0.323 -2.096 -2.428
H -0.979 -0.359 0.985
C -0.759 -0.138 -1.134
H -0.464 0.638 -1.847
C 1.559 -0.955 0.449
S 2.046 -3.062 -1.136
H -1.804 -0.369 -1.333
H 1.163 -3.431 -2.082
H 1.255 -1.563 1.307
C 0.955 0.430 0.543
H -1.446 3.070 2.007
H 1.157 0.846 1.528
N 1.154 -1.633 -0.781
H 1.417 1.086 -0.200
H -1.729 1.543 2.471
H -0.723 2.456 -0.114
C -1.227 1.703 0.497
SMILES: NC[C@@H]1CCN(S)C(=O)C1

21
C6H12N2O
H 1.777 2.388 0.573
H -0.617 -2.755 -1.824
O -2.409 -2.439 -0.257
C 0.072 0.149 0.550
H -0.597 2.181 0.627
C -1.464 -1.679 -0.384
H -1.752 -0.655 1.433
C -1.337 -0.424 0.453
C 0.040 1.513 1.222
H -2.002 0.315 -0.006
H 0.050 0.826 -1.490
H 1.365 2.814 2.077
H 1.065 -1.161 -2.471
H 0.693 -0.508 1.166
H -0.435 1.408 2.199
H 1.543 -1.756 -0.883
C 0.676 0.200 -0.846
N 1.389 2.034 1.436
C 0.772 -1.199 -1.422
N -0.507 -1.885 -1.330
H 1.677 0.631 -0.823
SMILES: NC[C@@H]1CCNC(=O)C1

23
C7H12N2O2
H -0.826 2.160 -1.492
C -0.191 -1.321 0.192
C -0.573 1.145 0.364
H 0.327 -1.979 -1.738
H 1.687 0.448 2.448
N -0.453 -0.201 0.917
H -0.712 -1.191 2.718
H -0.683 0.577 2.812
O 1.786 1.543 -1.596
C -0.213 -0.295 2.361
H 1.594 -1.188 2.387
C -0.360 -1.249 -1.313
H -1.326 1.676 0.947
H 1.963 -0.302 -2.366
H -0.484 0.133 -2.941
C -0.970 1.154 -1.102
C 1.313 0.491 -1.951
O 0.133 -2.373 0.728
H 0.374 1.675 0.486
C -0.156 0.147 -1.895
N 1.167 -0.356 2.771
H -2.027 0.900 -1.201
H -1.370 -1.595 -1.536
SMILES: NCN1CC[C@@H](C=O)CC1=O

34
C13H18N2O
H 0.553 4.024 2.165
O 1.064 1.631 2.369
N -0.134 2.666 0.764
H -1.747 -2.494 -0.810
H 1.088 -0.522 -2.265
H -0.609 -0.888 -2.540
H -1.170 -0.059 -0.279
C 1.622 -2.724 -0.956
C 0.586 1.611 1.242
H -2.002 2.357 -0.147
C -0.235 0.252 -0.760
H -0.991 3.603 -0.869
N -1.337 3.475 2.762
H 1.797 0.608 -0.159
C -0.394 3.756 1.706
H -0.977 2.723 3.335
H 2.488 -2.180 -1.313
H 0.472 1.944 -1.871
H 2.783 -4.359 -0.195
H -1.456 -4.666 0.315
C 0.825 0.438 0.317
C 0.685 -4.655 0.139
H 0.813 -5.607 0.633
C -0.590 -4.125 -0.039
C 1.790 -3.953 -0.325
C -0.467 1.593 -1.434
H -0.755 4.599 1.119
H 0.932 -0.444 0.945
C 0.352 -2.180 -1.135
H -1.195 1.505 -2.242
C 0.163 -0.828 -1.769
C -0.752 -2.899 -0.672
C -0.971 2.607 -0.426
H -2.233 3.192 2.392
SMILES: NCN1CC[C@@H](Cc2ccccc2)CC1=O

22
C6H12N2OS
C -1.603 -0.542 -0.532
O 1.596 0.727 1.710
N 3.004 0.192 -0.945
C 0.649 0.360 1.029
H -1.125 0.104 2.139
H -3.568 0.138 1.522
C -0.763 0.795 1.374
H -2.304 -0.592 -1.364
H 3.091 0.960 -0.294
H -0.054 -1.726 -1.436
S -3.424 1.176 0.688
H 2.682 -1.163 0.568
H -0.696 1.776 1.835
C -1.723 0.785 0.195
C 2.200 -0.848 -0.353
H 2.595 0.541 -1.801
H -0.025 -0.026 -1.891
H -1.466 1.594 -0.494
H -1.846 -1.351 0.161
C -0.188 -0.714 -1.053
H 2.150 -1.695 -1.035
N 0.817 -0.491 -0.023
SMILES: NCN1CC[C@@H](S)CC1=O

23
C6H11N3O3
N 2.267 1.943 -1.410
H 1.035 -1.860 1.406
C -1.642 0.004 0.320
C -0.784 -0.674 1.368
C 1.072 -0.692 -0.354
N 0.436 0.345 -0.968
H -2.054 -0.754 -0.345
H -1.332 1.366 -1.303
C -0.772 0.975 -0.455
H -0.512 1.827 0.183
C 1.227 1.104 -1.944
O 2.207 -1.021 -0.660
N -1.631 -1.589 2.207
H 1.908 2.633 -0.766
H 2.952 1.375 -0.931
H -0.379 0.045 2.076
H -2.467 0.546 0.781
O -2.246 -2.468 1.624
H -0.148 -2.333 0.187
H 1.682 0.385 -2.617
C 0.307 -1.481 0.693
H 0.523 1.717 -2.504
O -1.649 -1.392 3.411
SMILES: NCN1CC[C@@H]([N+](=O)[O-])CC1=O